Distorted molecules, calculated positions (Å) and forces (eV/Å, ±0.009). Atoms in the order of the SMILES, hydrogens last

## O=C[C@@H](/C=C/O)C1CCC1

Energy above the relaxed shape: 0.234 eV

atom	x (Å)	y (Å)	z (Å)	Fx (eV/Å)	Fy (eV/Å)	Fz (eV/Å)
O1	-2.181	-0.527	1.866	-0.057	0.386	-1.459
C2	-2.158	-0.295	0.654	0.270	-0.857	2.764
C3	-0.884	-0.044	-0.087	-0.198	0.613	-1.241
C4	-0.980	1.386	-0.598	-0.030	-0.209	-1.653
C5	-1.084	1.686	-1.918	0.263	-0.283	1.392
O6	-1.142	2.920	-2.462	-0.090	0.984	0.739
C7	0.392	-0.279	0.686	-0.805	-0.018	0.505
C8	1.748	-0.224	-0.036	-0.165	-0.368	-0.171
C9	2.216	-1.405	0.864	-1.431	-0.063	-0.709
C10	0.670	-1.708	1.139	1.810	-0.221	-1.881
H11	-3.108	-0.295	0.117	-0.052	0.175	-0.479
H12	-0.934	-0.739	-0.951	0.176	0.386	0.131
H13	-0.955	2.196	0.115	0.017	0.052	0.271
H14	-1.091	0.948	-2.692	-0.030	-0.444	-0.170
H15	-1.142	3.578	-1.735	0.007	-0.544	-0.719
H16	0.369	0.349	1.576	0.192	0.233	-0.020
H17	2.304	0.708	0.003	0.043	0.025	-0.035
H18	1.643	-0.547	-1.088	0.043	0.156	0.415
H19	2.694	-1.050	1.743	0.383	0.281	0.786
H20	2.826	-2.164	0.398	0.049	-0.235	-0.066
H21	0.409	-2.028	2.098	-0.505	-0.256	1.466
H22	0.294	-2.440	0.408	0.109	0.208	0.136

## CC(=O)Cc1cc(F)no1

Energy above the relaxed shape: 1.473 eV

atom	x (Å)	y (Å)	z (Å)	Fx (eV/Å)	Fy (eV/Å)	Fz (eV/Å)
C1	1.719	1.493	0.523	1.173	-3.017	2.278
C2	0.643	1.501	-0.510	0.122	-1.758	5.196
O3	0.867	1.849	-1.571	1.447	2.359	-7.183
C4	-0.718	1.054	-0.164	-1.615	-1.839	0.644
C5	-0.769	-0.506	-0.080	0.816	8.716	6.030
C6	-0.965	-1.431	-0.890	-0.024	-4.129	-4.911
C7	-0.821	-2.505	-0.022	-0.659	-5.414	-0.131
F8	-0.927	-3.810	-0.440	0.184	1.605	0.455
N9	-0.664	-2.299	1.249	0.075	0.318	-1.256
O10	-0.609	-0.915	1.230	-0.107	0.867	-0.453
H11	1.730	0.442	1.158	-0.367	2.529	-1.466
H12	2.775	1.533	0.112	-1.554	0.556	0.314
H13	1.449	2.263	1.258	0.575	-0.088	-0.098
H14	-1.056	1.476	0.788	0.111	-0.336	-0.013
H15	-1.413	1.389	-0.933	0.178	-0.058	-0.072
H16	-0.953	-1.374	-1.980	-0.353	-0.310	0.666

## CC(C)(C)c1ccc(B(O)O)cc1

Energy above the relaxed shape: 1.782 eV

atom	x (Å)	y (Å)	z (Å)	Fx (eV/Å)	Fy (eV/Å)	Fz (eV/Å)
C1	2.281	1.045	1.339	3.968	-1.005	-0.951
C2	0.852	1.118	1.378	-3.373	3.830	0.831
C3	0.289	0.735	2.765	0.025	-1.395	0.264
C4	0.525	2.655	1.236	-3.142	-1.867	-0.907
C5	0.144	0.364	0.321	2.460	-5.581	1.912
C6	0.389	-1.056	0.356	-0.406	-0.196	-1.549
C7	-0.152	-1.908	-0.696	1.704	0.709	2.564
C8	-0.928	-1.428	-1.703	-0.628	4.492	-0.170
B9	-1.519	-2.261	-2.826	-0.567	1.181	0.008
O10	-1.240	-3.542	-2.768	1.648	-1.077	1.785
O11	-2.337	-1.729	-3.776	1.006	2.359	1.636
C12	-1.171	0.065	-1.676	-0.683	-5.566	-1.492
C13	-0.641	0.758	-0.677	-1.334	6.502	-0.581
H14	2.755	1.392	0.329	-0.943	-0.607	1.742
H15	2.698	1.674	2.150	0.006	-0.360	-0.442
H16	2.601	-0.014	1.520	0.157	0.890	-0.189
H17	0.730	1.325	3.603	-0.361	-0.357	-0.723
H18	-0.813	0.762	2.779	0.422	0.519	-0.014
H19	0.481	-0.350	2.936	0.217	0.719	0.138
H20	-0.612	2.803	1.359	1.640	-0.068	-0.519
H21	0.884	3.061	0.313	-0.044	0.158	-0.739
H22	0.947	3.204	1.987	1.293	1.183	2.129
H23	1.082	-1.537	1.084	-0.759	0.561	-0.548
H24	0.158	-2.939	-0.635	-0.241	-0.284	-0.195
H25	-1.642	-4.053	-3.404	-1.176	-1.848	-2.035
H26	-2.712	-2.335	-4.342	-1.188	-1.867	-1.893
H27	-1.860	0.400	-2.438	0.244	0.586	0.135
H28	-0.827	1.891	-0.679	0.054	-1.610	-0.200

## N#CCC(C=O)C=O

Energy above the relaxed shape: 1.104 eV

atom	x (Å)	y (Å)	z (Å)	Fx (eV/Å)	Fy (eV/Å)	Fz (eV/Å)
N1	-0.026	-0.634	-3.060	-0.329	-6.911	-10.370
C2	-0.025	-0.029	-2.172	1.069	7.512	11.850
C3	0.152	0.707	-0.854	-0.712	1.495	-1.898
C4	-0.334	-0.098	0.309	-0.591	-1.169	0.561
C5	0.529	-1.376	0.518	-2.266	2.678	-2.899
O6	1.032	-1.596	1.537	1.994	-1.413	3.524
C7	-0.394	0.732	1.583	-1.623	-7.681	1.145
O8	-0.096	1.821	1.616	1.926	7.717	0.080
H9	-0.423	1.676	-0.953	0.399	-1.110	0.247
H10	1.182	1.069	-0.701	-0.213	-0.544	-0.330
H11	-1.354	-0.465	0.121	0.068	0.057	-0.078
H12	0.638	-1.941	-0.396	0.231	-0.823	-0.493
H13	-0.679	0.193	2.567	0.045	0.192	-1.339

## CO/C(CCO)=N/Cc1ccccc1

Energy above the relaxed shape: 10.000 eV

atom	x (Å)	y (Å)	z (Å)	Fx (eV/Å)	Fy (eV/Å)	Fz (eV/Å)
C1	2.366	-2.082	-1.766	-2.376	-5.334	0.622
O2	1.678	-2.439	-0.435	-3.041	4.346	-2.042
C3	0.394	-1.548	-0.402	4.569	0.019	-7.149
C4	-0.257	-1.702	0.808	5.283	-2.541	2.512
C5	0.485	-1.213	1.998	4.778	3.250	-4.058
O6	1.742	-1.911	2.164	-7.432	3.820	14.369
N7	0.229	-0.872	-1.556	-2.543	-1.267	3.751
C8	-1.294	-0.065	-1.598	4.114	-5.093	9.532
C9	-1.038	1.058	-0.647	1.007	-0.352	-2.526
C10	0.112	1.876	-0.716	1.779	0.067	1.863
C11	0.257	2.973	0.165	1.570	-0.912	-1.870
C12	-0.793	3.192	0.960	-3.882	5.543	2.885
C13	-2.078	2.553	1.014	3.337	-0.594	-1.490
C14	-2.080	1.373	0.090	3.698	7.297	4.693
H15	3.155	-2.794	-1.400	0.093	0.518	-2.174
H16	1.426	-2.509	-2.796	3.476	1.371	3.110
H17	2.720	-1.096	-1.885	-0.235	1.083	-0.030
H18	-0.391	-2.662	1.028	-0.891	-4.459	0.221
H19	-1.072	-1.287	0.773	-8.710	4.423	-0.179
H20	0.760	-0.151	1.433	-0.413	-1.360	2.806
H21	0.017	-1.156	2.926	-0.945	0.156	1.147
H22	2.070	-2.098	1.461	5.980	-3.419	-13.622
H23	-2.000	-0.855	-1.166	0.573	1.526	-1.256
H24	-1.307	0.230	-2.479	-0.813	2.049	-8.079
H25	1.085	1.531	-1.034	-0.397	-0.384	-1.276
H26	1.138	3.724	0.252	-1.445	-1.892	-0.587
H27	-0.708	4.321	1.328	-0.530	-2.519	0.397
H28	-2.931	2.943	1.669	1.371	-0.891	-1.264
H29	-2.965	1.141	0.242	-7.974	-4.450	-0.310

## COc1ccc([C@@H](O)/C=C\C(=O)F)cc1

Energy above the relaxed shape: 8.317 eV

atom	x (Å)	y (Å)	z (Å)	Fx (eV/Å)	Fy (eV/Å)	Fz (eV/Å)
C1	1.569	-3.993	-1.422	2.672	11.587	7.246
O2	0.838	-3.487	-0.106	2.364	-3.276	-3.684
C3	0.444	-2.216	-0.178	-0.870	-4.191	3.169
C4	-0.324	-1.927	0.912	-2.513	1.691	7.312
C5	-0.817	-0.555	1.233	5.023	-5.851	-7.288
C6	-0.652	0.266	0.137	-0.418	1.683	0.869
C7	-1.404	1.702	0.282	1.033	-3.305	2.367
O8	-2.714	1.528	0.845	3.898	4.765	3.040
C9	-0.588	2.352	1.446	1.038	2.903	-4.932
C10	0.400	3.366	0.995	-5.169	-4.292	13.774
C11	0.788	3.647	-0.180	3.386	1.445	-11.956
O12	0.577	3.151	-1.311	-0.153	0.703	3.208
F13	1.710	4.680	-0.235	-0.516	-0.213	0.650
C14	0.133	-0.115	-0.954	-1.825	1.756	-1.109
C15	0.633	-1.426	-1.182	-3.858	7.111	4.248
H16	2.632	-3.119	-1.569	-2.945	-2.576	0.574
H17	1.140	-3.834	-2.235	-4.666	1.023	-6.610
H18	1.981	-4.792	-1.262	3.670	-8.662	2.030
H19	-0.495	-2.777	1.977	0.781	2.406	-3.946
H20	-1.413	-0.341	1.940	-3.961	1.247	5.375
H21	-1.429	2.030	-0.730	0.175	1.502	-0.257
H22	-3.166	0.920	0.422	-3.265	-4.626	-3.415
H23	-0.933	2.086	2.474	0.740	0.568	-1.009
H24	0.773	3.869	1.966	0.067	-0.448	-2.278
H25	0.021	0.710	-1.698	1.060	-1.178	-0.062
H26	1.083	-1.553	-1.979	4.254	-1.773	-7.316

## CC(=O)[C@@](N)(C#N)C[C@@H]1CO1

Energy above the relaxed shape: 0.249 eV

atom	x (Å)	y (Å)	z (Å)	Fx (eV/Å)	Fy (eV/Å)	Fz (eV/Å)
C1	1.489	-1.398	1.024	-0.625	1.416	-0.193
C2	1.433	-0.059	0.310	0.923	0.553	0.045
O3	2.101	0.914	0.626	-0.607	-0.955	0.020
C4	0.562	0.124	-0.970	-0.173	-0.598	0.136
N5	1.225	0.931	-1.973	0.071	1.141	0.349
C6	0.229	-1.205	-1.547	-0.677	-1.426	-0.827
N7	-0.088	-2.247	-1.996	0.659	1.922	0.881
C8	-0.734	0.857	-0.562	0.343	-0.552	1.189
C9	-1.626	0.077	0.373	0.661	0.920	1.322
C10	-2.384	0.763	1.424	2.282	0.785	-0.353
O11	-1.177	0.043	1.786	-0.516	0.178	-1.160
H12	1.967	-2.118	0.398	0.253	-0.572	-0.460
H13	2.030	-1.250	1.928	0.495	0.004	0.645
H14	0.483	-1.707	1.266	-0.245	-0.262	-0.057
H15	1.660	1.734	-1.484	-0.417	-0.657	-0.329
H16	1.983	0.449	-2.418	0.274	-0.420	-0.109
H17	-0.445	1.811	-0.123	0.040	-0.073	0.148
H18	-1.279	1.061	-1.435	-0.667	0.266	-1.375
H19	-1.977	-0.867	0.030	-0.244	-0.618	-0.241
H20	-3.228	0.358	1.852	-1.866	-0.962	0.569
H21	-2.294	1.840	1.537	0.035	-0.091	-0.201

## O=CCC1CCC1

Energy above the relaxed shape: 3.529 eV

atom	x (Å)	y (Å)	z (Å)	Fx (eV/Å)	Fy (eV/Å)	Fz (eV/Å)
O1	1.954	-1.919	0.348	0.826	1.722	3.399
C2	1.883	-1.166	1.388	-4.671	1.543	-14.387
C3	0.991	0.057	1.198	-3.148	-1.990	0.154
C4	0.210	0.345	-0.128	6.175	-6.376	-0.441
C5	-0.681	1.402	-0.466	1.846	5.509	-0.007
C6	-1.333	0.508	-1.440	-7.349	-0.165	8.429
C7	-0.835	-0.699	-0.644	1.184	-0.597	-1.629
H8	2.082	-1.507	2.211	2.844	-3.311	9.213
H9	0.168	-0.123	1.917	0.540	0.494	0.493
H10	1.484	0.911	1.373	1.822	3.254	1.484
H11	1.123	0.167	-0.861	-1.929	0.956	0.613
H12	-1.277	1.652	0.412	-0.428	0.148	-0.276
H13	-0.126	2.390	-0.826	-1.390	-1.755	0.651
H14	-2.504	0.707	-1.257	2.104	-0.752	-1.008
H15	-1.187	0.577	-2.355	1.979	0.531	-8.095
H16	-1.503	-1.074	0.111	-0.416	0.042	0.287
H17	-0.509	-1.544	-1.317	0.007	0.750	1.122